Acidities, computed (isolated molecules, 298.15 K, machine-learned potential, ±0.5 kcal/mol):

NNC1CCSCC1:

ion formed: atom; deprotonation enthalpy (kcal/mol)
- N[N-]C1CCSCC1: N; 384.6
- [NH-]NC1CCSCC1: N; 388.2

NNC1CCSCO1:

- [NH-]NC1CCSCO1: N; 389.0